Computed bonds broken and formed (gas phase, 298.15 K, bond dissociation enthalpies in kJ/mol, from a machine-learned potential, ±2 kJ/mol)

CC(=O)OCBCl + ammonia, N -> acetamide, CC(N)=O + OCBCl: ΔH 20 kJ/mol
  broken: C-O in CC(=O)OCBCl 409, N-H in ammonia, N 449
  formed: C-N in acetamide, CC(N)=O 410, O-H in OCBCl 428

CCCC(N)C[N+](=O)[O-] + chloromethane, CCl -> CC(C)CC(N)C[N+](=O)[O-] + hydrogen chloride, Cl: ΔH -37 kJ/mol
  broken: C-H in CCCC(N)C[N+](=O)[O-] 411, C-Cl in chloromethane, CCl 350
  formed: C-C in CC(C)CC(N)C[N+](=O)[O-] 367, H-Cl in hydrogen chloride, Cl 431